**Geometry and vibrations, calculated (gas phase, Å, at the energy minimum)**

COCOCN(C)C, C5H13NO2

21
COCOCN(C)C
O 0.4574 -0.3801 0.5636
H 0.6107 -3.0842 -2.1327
H 2.4876 -0.6958 0.4745
H -1.3670 2.9259 1.4690
H -2.1278 0.2699 0.1748
H -0.4642 -2.1356 -1.0796
N -0.5406 1.6847 0.0180
O 1.5792 -1.8032 -0.9070
C 0.5560 0.8190 -0.2237
C 0.4843 -2.6706 -1.1369
H -2.5751 1.8997 -0.3639
H 0.5807 0.5495 -1.2800
H 0.3516 2.5778 1.6770
H -0.8551 1.3482 2.0991
C -0.6083 2.1488 1.3932
C 1.5422 -1.2337 0.3697
H 0.4762 -3.4833 -0.4049
H 1.4880 1.3265 0.0444
H -1.7203 0.8157 -1.4644
H 1.4524 -2.0088 1.1350
C -1.8080 1.1297 -0.4253

Vibrational wavenumbers, cm⁻¹: 21, 62, 114, 151, 181, 224, 237, 253, 290, 398, 425, 442, 533, 654, 871, 931, 958, 1054, 1076, 1092, 1105, 1123, 1138, 1187, 1188, 1197, 1238, 1249, 1336, 1351, 1364, 1416, 1438, 1443, 1471, 1479, 1488, 1498, 1501, 1514, 1514, 1520, 1526, 1530, 2991, 2997, 3011, 3015, 3019, 3075, 3081, 3083, 3084, 3087, 3121, 3123, 3148
Zero-point energy: 118.1 kcal/mol
Entropy at 298.15 K (vibrations below 60 cm^-1 counted as 60): 408.9 J/(mol K)
Rotational constants (GHz): 4.120, 1.075, 0.950

COCOCOC(C)=O, C5H10O4

19
COCOCOC(C)=O
C 1.1928 0.7529 -1.0218
H 3.7546 -1.2371 -1.0404
H -3.2680 0.5381 2.9610
O -1.9423 -1.3100 1.7835
C -1.9593 -0.1546 1.4429
C -2.7314 0.9428 2.1108
H 0.2239 -1.1138 0.3920
H -3.4282 1.3829 1.4008
O 0.1078 -0.0779 -1.3852
O -1.2705 0.3084 0.3841
H 0.8951 1.4463 -0.2376
H 2.2321 -1.5048 -1.9178
H 3.2675 -0.1214 -2.3361
C -0.4983 -0.6911 -0.3050
O 2.2752 0.0387 -0.5253
C 2.9101 -0.7512 -1.5176
H -2.0497 1.7263 2.4347
H 1.4521 1.2852 -1.9383
H -1.1634 -1.4598 -0.6847

Vibrational wavenumbers, cm⁻¹: 32, 44, 63, 73, 131, 168, 179, 237, 284, 396, 437, 535, 606, 612, 641, 941, 958, 968, 993, 1048, 1073, 1092, 1160, 1179, 1187, 1209, 1257, 1297, 1307, 1346, 1407, 1426, 1452, 1481, 1482, 1488, 1500, 1519, 1526, 1531, 1796, 3019, 3050, 3067, 3080, 3094, 3124, 3142, 3156, 3157, 3183
Zero-point energy: 98.8 kcal/mol
Entropy at 298.15 K (vibrations below 60 cm^-1 counted as 60): 431.8 J/(mol K)
Rotational constants (GHz): 4.202, 0.701, 0.674

COCOCOC(F)(F)F, C4H7F3O3

17
COCOCOC(F)(F)F
C -1.9429 -0.5279 1.7749
F 1.1678 -1.3139 -1.7835
F 0.8183 0.2088 -3.2519
H -2.7468 -1.2372 1.6085
O -0.8185 -1.0062 1.0535
H -2.2465 0.4594 1.4272
H 0.4957 -0.0521 2.3152
H -1.7183 -0.4759 2.8428
C 1.5645 -0.0990 -2.1835
F 2.8250 -0.1812 -2.5657
O 0.2033 1.0579 0.6852
H -0.5250 0.2782 -1.0679
H 1.1445 -0.7780 0.8052
C 0.1482 1.0477 -0.6915
O 1.4729 0.8173 -1.2146
H -0.1581 2.0379 -1.0093
C 0.3161 -0.2357 1.2555

Vibrational wavenumbers, cm⁻¹: 30, 40, 62, 105, 150, 197, 221, 294, 404, 439, 450, 506, 611, 620, 640, 689, 874, 954, 966, 1039, 1091, 1155, 1165, 1187, 1192, 1209, 1257, 1278, 1316, 1336, 1364, 1431, 1469, 1484, 1500, 1519, 1528, 1534, 3022, 3059, 3079, 3094, 3134, 3158, 3166
Zero-point energy: 78.7 kcal/mol
Entropy at 298.15 K (vibrations below 60 cm^-1 counted as 60): 425.5 J/(mol K)
Rotational constants (GHz): 2.853, 0.682, 0.655

COCOCS(C)(=O)=O, C4H10O4S

19
COCOCS(C)(=O)=O
O -0.1945 -0.6077 0.0089
O 2.0814 -1.0994 0.0898
H 1.1299 -2.2600 1.5292
H 0.8654 0.9229 0.9521
C 0.9873 -0.8837 -0.7329
H -2.9193 2.1729 -1.2455
C -2.4809 1.4173 -0.5983
S -0.8266 1.9479 -0.2909
O -0.8554 3.1075 0.5516
C 1.9773 -2.2963 0.8445
H -2.4499 0.4535 -1.0974
H 0.7381 -1.7735 -1.3131
H 1.8646 -3.1578 0.1820
H 1.2352 -0.0440 -1.3771
O -0.1321 1.9781 -1.5464
H -0.7516 0.5397 1.5965
H 2.8983 -2.3925 1.4098
H -3.0188 1.3647 0.3440
C -0.1485 0.6104 0.6932

Vibrational wavenumbers, cm⁻¹: 51, 68, 82, 135, 155, 188, 217, 250, 305, 339, 411, 448, 464, 528, 611, 701, 794, 931, 953, 963, 971, 1009, 1090, 1148, 1174, 1187, 1201, 1247, 1282, 1330, 1344, 1353, 1379, 1435, 1458, 1466, 1470, 1483, 1500, 1519, 1531, 3021, 3052, 3057, 3065, 3094, 3132, 3143, 3157, 3172, 3181
Zero-point energy: 96.1 kcal/mol
Entropy at 298.15 K (vibrations below 60 cm^-1 counted as 60): 428.1 J/(mol K)
Rotational constants (GHz): 3.278, 0.708, 0.703

COCOCc1ccc(C)cc1, C10H14O2

26
COCOCc1ccc(C)cc1
C 0.3271 0.3574 -0.6750
H 1.5343 -4.0522 -2.2290
C -1.1673 1.2506 1.6988
C 0.5148 -3.6717 -2.2200
C -0.6459 -0.1140 -1.5571
H -2.1931 1.4419 2.0220
C 0.2367 1.7546 -0.1242
H -1.3397 -1.7544 -2.7438
H 0.2410 3.0530 4.0043
H 0.1177 -3.7315 -3.2319
H 2.1195 -0.1473 0.3825
H -0.2752 3.6491 2.4095
H -1.4648 0.5350 -1.8390
H 0.2823 2.4894 -0.9259
H -0.0814 -4.3354 -1.5923
H -1.0109 0.1885 1.5064
H -1.4798 3.0281 3.5569
C -0.4581 2.9065 3.1867
O -1.0059 2.0054 0.5294
C 1.3642 -0.4937 -0.3115
O -0.2583 1.5908 2.7024
H 2.2522 -2.4339 -0.5289
H 1.0653 1.9380 0.5631
C -0.5768 -1.4050 -2.0596
C 1.4361 -1.7867 -0.8235
C 0.4658 -2.2629 -1.7003

Vibrational wavenumbers, cm⁻¹: 18, 25, 36, 60, 104, 150, 163, 227, 295, 303, 370, 395, 413, 444, 485, 582, 610, 650, 720, 759, 825, 853, 856, 942, 958, 967, 987, 997, 1024, 1042, 1065, 1092, 1129, 1144, 1186, 1189, 1200, 1234, 1244, 1249, 1289, 1328, 1340, 1351, 1397, 1418, 1435, 1446, 1478, 1497, 1498, 1502, 1506, 1516, 1523, 1556, 1626, 1666, 3014, 3032, 3039, 3045, 3086, 3096, 3105, 3106, 3128, 3147, 3167, 3169, 3184, 3188
Zero-point energy: 139.9 kcal/mol
Entropy at 298.15 K (vibrations below 60 cm^-1 counted as 60): 467.2 J/(mol K)
Rotational constants (GHz): 2.469, 0.427, 0.406